Electron affinities of radicals, calculated (isolated molecules, 298.15 K, ±2 kJ/mol):

radical: anion, electron affinity (kJ/mol)
[CH2]C(=O)NN1CCOCC1: [CH2-]C(=O)NN1CCOCC1, 170
CC(=O)[N]N1CCOCC1: CC(=O)[N-]N1CCOCC1, 195
C#Cc1cc(OC([CH2])=O)n[nH]1: C#Cc1cc(OC([CH2-])=O)n[nH]1, 213
O=C(Cl)[CH]c1ccco1: O=C(Cl)[CH-]c1ccco1, 257
C#CC1=CC(OC(C)=O)=N[N]1: C#Cc1cc(OC(C)=O)n[n-]1, 323